Conformers, calculated (gas phase, atoms numbered as in the SMILES, hydrogens last, ±0.004 eV):

CO/C(Cc1ccc([N+](=O)[O-])cc1)=N\CS

conformer,shape,ΔE (eV)
1,C1-O2-C3-C4 -15°; O2-C3-C4-C5 -72°; C3-C4-C5-C6 -39°; C7-C8-N9-O10 179°; C3-N14-C15-S16 80°,0.000
2,C1-O2-C3-C4 13°; O2-C3-C4-C5 73°; C3-C4-C5-C6 -134°; C7-C8-N9-O10 -180°; C3-N14-C15-S16 79°,0.039
3,C1-O2-C3-C4 8°; O2-C3-C4-C5 75°; C3-C4-C5-C6 -135°; C7-C8-N9-O10 0°; C3-N14-C15-S16 79°,0.044
4,C1-O2-C3-C4 -4°; O2-C3-C4-C5 180°; C3-C4-C5-C6 -91°; C7-C8-N9-O10 2°; C3-N14-C15-S16 80°,0.093

CO/C(Cc1ccccc1)=N\CBr

conformer,shape,ΔE (eV)
1,C1-O2-C3-C4 7°; O2-C3-C4-C5 72°; C3-C4-C5-C6 35°; C3-N11-C12-Br13 -80°,0.000
2,C1-O2-C3-C4 -5°; O2-C3-C4-C5 -71°; C3-C4-C5-C6 -36°; C3-N11-C12-Br13 82°,0.001
3,C1-O2-C3-C4 10°; O2-C3-C4-C5 72°; C3-C4-C5-C6 45°; C3-N11-C12-Br13 78°,0.027

CO/C(Cc1ccccc1)=N/CC(C)(C)C

conformer,shape,ΔE (eV)
1,C1-O2-C3-C4 -178°; O2-C3-C4-C5 102°; C3-C4-C5-C6 127°; C3-N11-C12-C13 129°; N11-C12-C13-C14 -60°,0.000
2,C1-O2-C3-C4 -178°; O2-C3-C4-C5 95°; C3-C4-C5-C6 118°; C3-N11-C12-C13 179°; N11-C12-C13-C14 -180°,0.037
3,C1-O2-C3-C4 179°; O2-C3-C4-C5 -106°; C3-C4-C5-C6 49°; C3-N11-C12-C13 167°; N11-C12-C13-C14 60°,0.039
4,C1-O2-C3-C4 175°; O2-C3-C4-C5 -86°; C3-C4-C5-C6 76°; C3-N11-C12-C13 122°; N11-C12-C13-C14 178°,0.055

CO/C(Cc1ccccc1)=N\CC(F)(F)F

conformer,shape,ΔE (eV)
1,C1-O2-C3-C4 -6°; O2-C3-C4-C5 -75°; C3-C4-C5-C6 135°; C3-N11-C12-C13 175°; N11-C12-C13-F14 -61°,0.000
2,C1-O2-C3-C4 7°; O2-C3-C4-C5 72°; C3-C4-C5-C6 -140°; C3-N11-C12-C13 -178°; N11-C12-C13-F14 -180°,0.000
3,C1-O2-C3-C4 11°; O2-C3-C4-C5 71°; C3-C4-C5-C6 41°; C3-N11-C12-C13 -105°; N11-C12-C13-F14 -60°,0.028
4,C1-O2-C3-C4 11°; O2-C3-C4-C5 71°; C3-C4-C5-C6 42°; C3-N11-C12-C13 106°; N11-C12-C13-F14 60°,0.048